Conformers (computed, isolated molecules, atoms numbered as in the SMILES, hydrogens last, machine-learned potential, ±0.1 kcal/mol)

N#C[C@H]1CCC[C@@H](OCCC(F)F)C1:

conformer: shape, ΔE (kcal/mol)
1: C6-C7-O8-C9 -162°; C7-O8-C9-C10 175°; O8-C9-C10-C11 -60°; C9-C10-C11-F12 -179°; C2 on C3 equatorial; O8 on C7 equatorial, 0.00
2: C6-C7-O8-C9 -159°; C7-O8-C9-C10 -179°; O8-C9-C10-C11 63°; C9-C10-C11-F12 63°; C2 on C3 equatorial; O8 on C7 equatorial, 0.18
3: C6-C7-O8-C9 -160°; C7-O8-C9-C10 179°; O8-C9-C10-C11 -179°; C9-C10-C11-F12 -59°; C2 on C3 equatorial; O8 on C7 equatorial, 1.41
4: C6-C7-O8-C9 -168°; C7-O8-C9-C10 -177°; O8-C9-C10-C11 -169°; C9-C10-C11-F12 -178°; C2 on C3 axial; O8 on C7 axial, 1.55
5: C6-C7-O8-C9 -74°; C7-O8-C9-C10 -173°; O8-C9-C10-C11 -176°; C9-C10-C11-F12 -179°; C2 on C3 equatorial; O8 on C7 equatorial, 1.62

N#C[C@H]1CCC[C@H](OC[N+](=O)[O-])[C@H]1C(=O)O:

1: C6-C7-O8-C9 126°; C7-O8-C9-N10 -83°; O8-C9-N10-O11 18°; C7-C13-C14-O15 13°; C13-C14-O16-H28 -177°; C2 on C3 axial; O8 on C7 equatorial; C14 on C13 equatorial, 0.00
2: C6-C7-O8-C9 147°; C7-O8-C9-N10 -79°; O8-C9-N10-O11 -175°; C7-C13-C14-O15 108°; C13-C14-O16-H28 180°; C2 on C3 equatorial; O8 on C7 axial; C14 on C13 axial, 2.12
3: C6-C7-O8-C9 88°; C7-O8-C9-N10 81°; O8-C9-N10-O11 -104°; C7-C13-C14-O15 -157°; C13-C14-O16-H28 179°; C2 on C3 axial; O8 on C7 equatorial; C14 on C13 equatorial, 3.88
4: C6-C7-O8-C9 82°; C7-O8-C9-N10 -93°; O8-C9-N10-O11 -14°; C7-C13-C14-O15 -26°; C13-C14-O16-H28 177°; C2 on C3 equatorial; O8 on C7 axial; C14 on C13 axial, 3.90

N#C[C@H]1CCC[C@H](OC[N+](=O)[O-])[C@@H]1C(=O)O:

1: C6-C7-O8-C9 139°; C7-O8-C9-N10 -80°; O8-C9-N10-O11 9°; C7-C13-C14-O15 -98°; C13-C14-O16-H28 -180°; C2 on C3 equatorial; O8 on C7 axial; C14 on C13 equatorial, 0.00
2: C6-C7-O8-C9 82°; C7-O8-C9-N10 82°; O8-C9-N10-O11 178°; C7-C13-C14-O15 -104°; C13-C14-O16-H28 -174°; C2 on C3 equatorial; O8 on C7 axial; C14 on C13 equatorial, 0.46
3: C6-C7-O8-C9 92°; C7-O8-C9-N10 80°; O8-C9-N10-O11 174°; C7-C13-C14-O15 -60°; C13-C14-O16-H28 180°; C2 on C3 axial; O8 on C7 equatorial; C14 on C13 axial, 1.63
4: C6-C7-O8-C9 140°; C7-O8-C9-N10 -80°; O8-C9-N10-O11 -173°; C7-C13-C14-O15 -143°; C13-C14-O16-H28 -5°; C2 on C3 axial; O8 on C7 equatorial; C14 on C13 axial; hydrogen bond O16-H···O8 1.79 Å, 1.88

N#C[C@H]1CCC[C@@H](OC[N+](=O)[O-])[C@H]1C(=O)O:

1: C6-C7-O8-C9 -129°; C7-O8-C9-N10 81°; O8-C9-N10-O11 167°; C7-C13-C14-O15 -16°; C13-C14-O16-H28 179°; C2 on C3 axial; O8 on C7 axial; C14 on C13 equatorial, 0.00
2: C6-C7-O8-C9 -160°; C7-O8-C9-N10 78°; O8-C9-N10-O11 177°; C7-C13-C14-O15 77°; C13-C14-O16-H28 179°; C2 on C3 equatorial; O8 on C7 equatorial; C14 on C13 axial, 1.43
3: C6-C7-O8-C9 -87°; C7-O8-C9-N10 -79°; O8-C9-N10-O11 5°; C7-C13-C14-O15 61°; C13-C14-O16-H28 -178°; C2 on C3 equatorial; O8 on C7 equatorial; C14 on C13 axial, 1.62
4: C6-C7-O8-C9 -107°; C7-O8-C9-N10 72°; O8-C9-N10-O11 -96°; C7-C13-C14-O15 151°; C13-C14-O16-H28 -177°; C2 on C3 axial; O8 on C7 axial; C14 on C13 equatorial, 3.38
5: C6-C7-O8-C9 -84°; C7-O8-C9-N10 -76°; O8-C9-N10-O11 -85°; C7-C13-C14-O15 -25°; C13-C14-O16-H28 179°; C2 on C3 axial; O8 on C7 axial; C14 on C13 equatorial, 4.59

N#C[C@H]1CCC[C@@H](OC[N+](=O)[O-])[C@@H]1C(=O)O:

1: C6-C7-O8-C9 -130°; C7-O8-C9-N10 80°; O8-C9-N10-O11 -14°; C7-C13-C14-O15 -46°; C13-C14-O16-H28 176°; C2 on C3 equatorial; O8 on C7 equatorial; C14 on C13 equatorial, 0.00
2: C6-C7-O8-C9 -161°; C7-O8-C9-N10 80°; O8-C9-N10-O11 -4°; C7-C13-C14-O15 -129°; C13-C14-O16-H28 178°; C2 on C3 axial; O8 on C7 axial; C14 on C13 axial, 1.16
3: C6-C7-O8-C9 -79°; C7-O8-C9-N10 92°; O8-C9-N10-O11 11°; C7-C13-C14-O15 -54°; C13-C14-O16-H28 177°; C2 on C3 equatorial; O8 on C7 equatorial; C14 on C13 equatorial, 1.60
4: C6-C7-O8-C9 -83°; C7-O8-C9-N10 -83°; O8-C9-N10-O11 1°; C7-C13-C14-O15 -77°; C13-C14-O16-H28 -178°; C2 on C3 equatorial; O8 on C7 equatorial; C14 on C13 equatorial, 1.63

N#C[C@H]1CCC[C@]1(O)NC(=O)c1ncn[nH]1:

1: C6-C7-O8-H24 161°; C6-C7-N9-C10 -62°; C7-N9-C10-O11 -4°; N9-C10-C12-N13 -2°, 0.00
2: C6-C7-O8-H24 -180°; C6-C7-N9-C10 175°; C7-N9-C10-O11 4°; N9-C10-C12-N13 0°; hydrogen bond O8-H···O11 2.12 Å, 0.68
3: C6-C7-O8-H24 -171°; C6-C7-N9-C10 158°; C7-N9-C10-O11 1°; N9-C10-C12-N13 0°; hydrogen bond O8-H···O11 1.94 Å, 1.09
4: C6-C7-O8-H24 170°; C6-C7-N9-C10 176°; C7-N9-C10-O11 8°; N9-C10-C12-N13 1°, 1.24
5: C6-C7-O8-H24 -44°; C6-C7-N9-C10 -60°; C7-N9-C10-O11 4°; N9-C10-C12-N13 -1°, 2.32